Calculated positions (Å) and forces (kcal/mol/Å, ±0.2), distorted molecules. Atoms in the order of the SMILES, hydrogens last

**N#C/C=C\[C@H]1C[C@H]1c1ccccc1**

Energy above the relaxed shape: 178.1 kcal/mol

24
positions, forces
N 1.394 -4.271 -2.096 44.0 -31.8 -22.5
C 0.556 -3.560 -1.801 -70.4 37.3 48.1
C -0.553 -2.780 -1.197 86.7 80.7 -54.7
C -0.371 -1.371 -1.236 38.8 -170.2 -4.5
C 0.747 -0.576 -1.532 139.3 -189.0 17.9
C 0.606 0.610 -2.060 -151.4 188.9 21.1
C 1.198 0.606 -0.628 -219.0 -7.3 -24.2
C 0.263 1.072 0.627 213.2 -240.0 -83.8
C -0.572 1.991 0.588 -100.6 154.0 -26.2
C -1.216 2.345 1.714 -64.7 -13.6 78.8
C -1.056 1.440 2.974 210.4 -8.2 -420.7
C -0.133 0.518 2.860 46.5 -114.5 10.4
C 0.482 0.136 1.602 10.2 17.0 88.7
H -1.459 -3.283 -1.071 -27.8 -8.9 10.9
H -1.106 -0.850 -0.913 -120.7 76.6 49.3
H 1.682 -1.203 -2.042 -51.9 31.1 38.0
H -0.524 1.106 -2.238 51.2 -36.0 31.3
H 0.946 1.033 -2.867 78.4 34.7 -94.4
H 2.119 0.809 -0.629 162.5 28.2 10.7
H -0.596 2.499 -0.354 -14.8 17.7 -4.1
H -2.021 3.156 1.655 30.7 -28.2 11.7
H -1.554 1.725 3.570 -257.5 133.7 344.8
H 0.032 -0.164 3.726 0.3 13.1 -14.2
H 1.267 -0.700 1.633 -33.5 34.8 -12.3

**NCCC(=O)OC(=O)CCF**

Energy above the relaxed shape: 8.2 kcal/mol

21
positions, forces
N 0.303 1.464 3.446 11.5 -38.6 -82.8
C -0.923 0.724 3.089 -13.9 -1.3 29.9
C -1.195 0.747 1.613 33.5 30.7 -18.2
C -0.134 0.002 0.832 66.7 -37.6 21.3
O 0.836 -0.631 1.293 -69.5 44.5 -25.1
O -0.285 0.156 -0.536 -10.3 12.3 17.4
C 0.174 -0.813 -1.394 3.7 21.0 -1.0
O 0.219 -1.955 -1.099 1.9 -24.0 -0.8
C 0.525 -0.184 -2.708 -7.9 -8.7 -11.5
C 0.926 -1.283 -3.696 -27.9 22.1 -2.0
F 1.225 -0.679 -4.896 3.8 3.8 -9.9
H 1.099 0.857 3.137 -20.1 22.0 11.0
H 0.387 1.589 4.394 1.5 5.3 59.1
H -0.927 -0.345 3.398 3.4 13.2 1.1
H -1.775 1.214 3.617 13.0 -8.3 -10.0
H -2.124 0.315 1.344 -24.3 -12.2 -2.2
H -1.224 1.800 1.229 3.2 -19.5 5.9
H -0.363 0.400 -3.057 18.0 -11.4 3.2
H 1.358 0.513 -2.578 -4.0 -0.5 2.2
H 0.110 -1.974 -3.872 -3.0 -1.9 1.5
H 1.774 -1.828 -3.379 20.7 -10.9 11.0

**NC(=O)[C@H]1CC[C@@H]1O**

Energy above the relaxed shape: 5.6 kcal/mol

17
positions, forces
N -1.463 -0.078 1.987 1.7 0.5 1.5
C -0.948 0.877 1.161 -11.8 -7.2 -17.0
O -0.902 2.055 1.453 4.3 -3.4 -1.4
C -0.515 0.298 -0.196 103.4 44.7 73.8
C 0.542 1.138 -0.999 -15.5 -9.6 -6.2
C 1.245 -0.195 -1.362 -0.3 1.3 2.5
C 0.620 -0.790 -0.091 -17.7 1.3 -11.1
O 0.214 -2.134 -0.025 2.4 -4.4 -0.7
H -1.296 -1.049 1.791 0.0 0.1 0.0
H -1.693 0.193 2.926 0.5 -0.2 0.7
H -1.291 -0.017 -0.750 -62.6 -25.7 -46.0
H 1.160 1.770 -0.365 -4.6 -1.9 3.6
H 0.134 1.732 -1.809 2.8 0.9 -2.1
H 0.793 -0.639 -2.250 0.0 -0.1 0.0
H 2.327 -0.213 -1.456 0.5 0.1 -0.1
H 1.273 -0.634 0.766 -4.1 3.7 1.4
H -0.268 -2.340 -0.830 1.0 0.1 1.0

**COC[C@H]1C[C@H]1/C=C/NC(C)=O**

Energy above the relaxed shape: 27.5 kcal/mol

27
positions, forces
C 2.902 -1.866 -1.175 -28.3 18.8 -35.6
O 1.659 -1.378 -1.556 -60.1 46.4 -35.5
C 1.700 -0.028 -2.194 -18.7 -38.6 24.4
C 0.339 0.501 -2.676 6.9 -32.4 53.5
C -0.831 -0.473 -2.760 -14.3 70.7 -34.6
C -0.807 0.646 -1.665 38.5 -87.2 9.4
C -0.705 0.065 -0.270 -18.2 69.4 18.1
C -1.216 0.790 0.765 -11.9 6.2 -6.0
N -1.214 0.378 2.116 17.0 -10.4 -53.1
C -1.656 1.102 3.135 -33.1 44.7 34.0
C -1.487 0.535 4.542 -28.8 -49.2 -5.2
O -2.239 2.187 2.975 19.6 -26.1 1.5
H 3.203 -1.186 -0.454 39.2 17.7 38.1
H 2.655 -2.816 -0.821 7.6 -35.5 19.2
H 3.516 -1.909 -2.050 23.0 -3.3 -6.6
H 2.339 -0.140 -3.023 20.0 -0.7 -29.0
H 2.173 0.648 -1.501 2.2 10.0 10.7
H 0.487 1.334 -3.322 -5.8 6.0 -16.7
H -0.597 -1.484 -2.472 -8.1 -0.3 -1.8
H -1.541 -0.181 -3.598 21.4 -27.9 25.6
H -1.451 1.457 -1.769 -22.3 25.2 -5.2
H -0.148 -0.804 -0.030 8.6 -19.0 -8.5
H -1.748 1.743 0.693 6.5 -7.4 -10.1
H -0.786 -0.501 2.199 10.6 -24.1 23.3
H -1.336 -0.612 4.525 -3.9 40.9 -0.2
H -2.443 0.734 5.100 25.0 -2.0 -12.4
H -0.656 0.966 5.068 7.4 8.4 2.6

**CS(=O)(=O)c1cc(N)no1**

Energy above the relaxed shape: 107.0 kcal/mol

16
positions, forces
C 0.059 1.277 -2.382 35.4 160.9 41.9
S 0.772 1.556 -0.836 173.4 -106.3 78.5
O 0.648 2.851 -0.202 -22.8 -21.4 -30.9
O 2.275 0.939 -0.825 -129.3 56.6 -15.0
C -0.055 0.149 0.106 132.7 99.0 -40.3
C 0.609 -0.678 0.912 -72.2 -98.9 38.4
C -0.680 -1.362 1.541 49.4 212.4 -125.3
N -0.877 -2.422 2.199 191.1 -125.1 37.2
N -1.685 -0.491 1.164 -58.8 -169.0 143.8
O -1.243 0.401 0.434 -32.4 99.5 -93.6
H 0.258 0.421 -2.751 26.7 -136.4 -52.0
H 0.404 2.123 -2.948 12.6 2.5 -18.6
H -0.864 1.576 -2.145 -99.6 3.7 5.4
H 1.566 -1.146 0.984 9.1 10.0 -10.2
H -1.639 -2.427 2.658 -163.3 -7.8 91.8
H -0.058 -2.737 2.874 -52.2 20.3 -51.1

**CN(Cc1ccc(C#N)cc1)N=O**

Energy above the relaxed shape: 10.4 kcal/mol

22
positions, forces
C -0.119 1.233 -2.397 6.9 -12.6 -73.4
N 0.523 -0.070 -2.257 -19.7 21.5 11.9
C -0.042 -1.079 -1.431 -16.2 -34.1 8.0
C -0.173 -0.680 0.030 50.1 12.9 -14.9
C 0.981 -0.090 0.662 -63.9 -30.8 -9.3
C 0.883 0.213 1.977 54.8 38.7 36.3
C -0.272 0.029 2.713 -32.6 4.1 23.6
C -0.364 0.487 4.101 10.6 -31.5 -85.7
N -0.393 0.787 5.193 -3.9 21.1 66.9
C -1.399 -0.515 2.113 19.5 -2.2 -40.0
C -1.326 -0.870 0.729 -8.9 3.2 40.7
N 1.737 -0.273 -2.708 2.1 -17.5 1.0
O 2.178 0.658 -3.341 17.0 19.4 -12.9
H 0.442 2.035 -1.999 17.7 14.3 16.1
H -0.203 1.464 -3.518 1.4 -8.0 35.4
H -1.090 1.194 -1.992 -23.4 -3.6 14.0
H -1.046 -1.397 -1.790 11.8 8.3 -0.2
H 0.610 -1.969 -1.561 -6.5 12.6 6.4
H 1.865 0.065 0.134 28.5 5.4 -19.6
H 1.758 0.716 2.486 -25.2 -17.5 -13.4
H -2.314 -0.631 2.631 -14.7 -2.5 12.5
H -2.182 -1.316 0.258 -5.5 -1.1 -3.4

**C/C(Cl)=C\c1ccc(C)cc1**

Energy above the relaxed shape: 151.7 kcal/mol

22
positions, forces
C -1.892 -1.987 -1.835 -144.8 -56.3 222.0
C -0.641 -2.523 -1.657 75.6 -36.3 -50.9
Cl -0.251 -4.022 -2.708 -13.6 29.2 28.8
C 0.399 -1.909 -1.129 92.2 -23.3 32.9
C 0.446 -0.643 -0.411 -15.9 23.4 17.0
C 1.107 -0.686 0.889 39.2 -34.0 0.7
C 1.309 0.496 1.517 35.3 31.5 84.3
C 0.799 1.765 1.093 0.0 3.2 57.7
C 0.814 2.964 2.055 -294.0 -101.0 -54.3
C 0.017 1.847 0.029 -42.5 -90.5 -130.8
C -0.124 0.554 -0.901 65.7 24.9 143.2
H -2.856 -2.838 -1.444 66.4 43.8 -30.5
H -2.364 -1.091 -0.786 48.2 -54.8 -56.4
H -2.393 -1.493 -2.475 -49.5 72.3 -133.5
H 1.493 -2.392 -0.978 -65.9 10.6 -22.0
H 1.680 -1.647 1.408 -45.5 53.4 -43.0
H 1.866 0.560 2.613 -31.3 -11.1 -69.1
H 1.638 3.292 2.140 250.6 117.6 21.0
H 0.471 2.632 3.049 -1.7 4.1 -9.9
H -0.029 3.665 1.566 53.4 -22.4 36.0
H -0.593 2.657 -0.370 12.8 5.7 14.6
H -0.636 0.486 -1.771 -34.6 9.9 -57.9

**NC(=O)[C@H]1N[C@@H]1C(F)F**

Energy above the relaxed shape: 22.9 kcal/mol

15
positions, forces
N 2.411 -0.965 0.128 0.2 -0.5 -0.5
C 1.403 -0.517 -0.654 -0.2 -0.3 -1.3
O 1.274 -0.824 -1.825 0.1 0.2 0.9
C 0.437 0.414 0.012 0.5 0.3 0.2
N -0.374 1.243 -0.876 0.1 -0.5 -0.6
C -0.996 0.107 -0.216 3.0 7.9 3.2
C -1.985 0.463 0.841 9.1 70.9 42.0
F -2.010 -0.504 1.799 -0.1 9.8 -5.1
F -3.231 0.523 0.310 8.9 2.8 6.2
H 2.430 -0.778 1.111 0.1 0.2 0.5
H 3.034 -1.657 -0.250 -0.2 0.3 0.1
H 0.744 0.883 0.938 -0.7 -0.1 0.0
H -0.143 0.971 -1.828 0.2 -0.4 -0.3
H -1.227 -0.775 -0.800 -1.2 0.0 0.6
H -1.699 1.706 1.454 -19.7 -90.5 -45.8